# Geometry of CN([C@H]1NCCCS1)[C@H]1S[C@@H]1C(C)(C)C, C11H22N2S2, computed (gas phase, Å, at the energy minimum)

Rotational constants (GHz): 1.033, 0.239, 0.227

37
CN([C@H]1NCCCS1)[C@H]1S[C@@H]1C(C)(C)C
H -3.29 -1.60 2.57
H 1.78 -1.79 -2.75
C 3.17 -0.25 -3.32
H 2.61 1.03 1.56
H 1.02 0.97 -2.14
H 1.95 -1.21 -0.47
S -0.57 -1.83 1.20
H 3.60 -0.85 -4.12
H -4.37 -0.10 0.24
C 1.79 -0.14 -0.67
C -0.31 -0.13 0.41
H 1.77 -0.42 2.14
C -3.37 -0.52 2.67
N 0.98 0.47 0.38
H -4.42 -0.25 2.69
H 1.13 -0.64 -3.90
H -2.91 0.29 -0.65
C -2.66 0.17 1.51
H -3.12 -1.33 0.02
H 3.14 0.79 -3.67
C 1.76 -0.73 -3.01
H 4.17 -1.37 -1.77
C -1.18 -0.15 1.59
H -2.38 2.03 2.60
H -2.92 -0.24 3.62
H -0.74 0.22 2.51
C -2.80 1.69 1.65
C 1.64 0.56 1.68
C -3.30 -0.27 0.19
H -3.85 1.98 1.62
C 4.07 -0.33 -2.10
H -2.28 2.21 0.85
H 1.05 1.19 2.33
S 3.45 0.65 -0.70
H 5.07 0.05 -2.30
N 1.10 -0.02 -1.92
H -0.78 -0.12 -0.55